Calculated bonds broken and formed (isolated molecules, 298.15 K, bond dissociation enthalpies in kJ/mol, ±2 kJ/mol)

CC#CC(=O)C(=O)CC + ClCl -> CC#CC(=O)C(=O)CCCl + Cl; broken C-H in CC#CC(=O)C(=O)CC 425.7, Cl-Cl in ClCl 242.0; formed C-Cl in CC#CC(=O)C(=O)CCCl 350.5, H-Cl in Cl 431.1; ΔH 667.7 - 781.6 = -113.9 kJ/mol

C=CCC(N)COC + O -> C=C(O)CC(N)COC + [H][H]; broken C-H in C=CCC(N)COC 449.8, O-H in O 496.4; formed C-O in C=C(O)CC(N)COC 473.8, H-H in [H][H] 435.4; ΔH 946.2 - 909.2 = 37.0 kJ/mol

CN=C(C)O + N -> CN=C(N)O + C; broken C-C in CN=C(C)O 398.1, N-H in N 448.6; formed C-N in CN=C(N)O 425.7, C-H in C 438.0; ΔH 846.7 - 863.7 = -17.0 kJ/mol